Computed bond strengths (gas phase, 298.15 K, from a machine-learned potential, ±0.4 kcal/mol):

**O=C(CS)NCCl**

bond: radicals formed; bond dissociation enthalpy (kcal/mol)
N-H: O=C(CS)[N]CCl + hydrogen atom, [H]; 111.2
C-N: O=[C]CS + [NH]CCl; 97.1
C-N: [NH]C(=O)CS + [CH2]Cl; 96.1
C-H: O=C(CS)N[CH]Cl + hydrogen atom, [H]; 94.6
S-H: O=C(C[S])NCCl + hydrogen atom, [H]; 87.1
C-H: O=C([CH]S)NCCl + hydrogen atom, [H]; 85.3
C-C: O=[C]NCCl + [CH2]S; 82.9
C-Cl: [CH2]NC(=O)CS + chlorine atom, [Cl]; 77.7
C-S: [CH2]C(=O)NCCl + sulfanyl radical, [SH]; 72.8

**O=C(CS)NC[SiH3]**

N-H: O=C(CS)[N]C[SiH3] + hydrogen atom, [H]; 103.4
C-N: O=[C]CS + [NH]C[SiH3]; 94.6
Si-H: O=C(CS)NC[SiH2] + hydrogen atom, [H]; 92.3
C-N: [NH]C(=O)CS + [CH2][SiH3]; 92.0
C-H: O=C([CH]S)NC[SiH3] + hydrogen atom, [H]; 89.0
C-H: O=C(CS)N[CH][SiH3] + hydrogen atom, [H]; 88.1
S-H: O=C(C[S])NC[SiH3] + hydrogen atom, [H]; 86.9
C-C: O=[C]NC[SiH3] + [CH2]S; 82.1
C-Si: [CH2]NC(=O)CS + [SiH3]; 76.5
C-S: [CH2]C(=O)NC[SiH3] + sulfanyl radical, [SH]; 71.7

**O=C(C[N+](=O)[O-])NCF**

N-H: O=C(C[N+](=O)[O-])[N]CF + hydrogen atom, [H]; 111.2
C-F: [CH2]NC(=O)C[N+](=O)[O-] + fluorine atom, [F]; 108.4
C-N: [NH]C(=O)C[N+](=O)[O-] + [CH2]F; 103.1
C-H: O=C(C[N+](=O)[O-])N[CH]F + hydrogen atom, [H]; 99.4
C-N: O=[C]C[N+](=O)[O-] + [NH]CF; 98.1
C-H: O=C([CH][N+](=O)[O-])NCF + hydrogen atom, [H]; 96.3
C-C: O=[C]NCF + [CH2][N+](=O)[O-]; 85.3
C-N: [CH2]C(=O)NCF + O=[N+][O-]; 54.2